Calculated tautomeric equilibria (isolated molecules, 298.15 K, from a machine-learned potential, ±0.4 kcal/mol)

| tautomer A | tautomer B | ΔH (A to B) (kcal/mol) | ΔG (A to B) (kcal/mol) |
| --- | --- | --- | --- |
| CC(C)(C)C1C(=O)NC1S(C)(=O)=O | CC(C)(C)C1C(O)=NC1S(C)(=O)=O | 13.6 | 13.7 |
| CC(C)(C)C1C(=O)NC1S(C)(=O)=O | CC(C)(C)C1=C(O)NC1S(C)(=O)=O | 29.5 | 29.7 |
| CC(C)(C)C1CC(=O)N1 | CC(C)(C)C1CC(O)=N1 | 15.3 | 15.7 |
| CC(C)(C)C1CC(=O)N1 | CC(C)(C)C1C=C(O)N1 | 31.1 | 31.3 |
| CC(C)(C)C1CNC1=O | CC(C)(C)C1=C(O)NC1 | 32.0 | 31.9 |
| CC(C)(C)C1CNC1=O | CC(C)(C)C1CN=C1O | 16.0 | 16.3 |
| CC(C)(C)C1NC(=O)C1Br | CC(C)(C)C1NC(O)=C1Br | 29.1 | 29.3 |
| CC(C)(C)C1NC(=O)C1Br | CC(C)(C)C1N=C(O)C1Br | 14.3 | 14.5 |
| CC(C)(C)C1NC(=O)C1c1ccccc1 | CC(C)(C)C1N=C(O)C1c1ccccc1 | 14.7 | 14.6 |
| CC(C)(C)C1NC(=O)C1c1ccccc1 | CC(C)(C)C1NC(O)=C1c1ccccc1 | 25.8 | 25.8 |
| CC(C)C1C(=O)NC1F | CC(C)C1=C(O)NC1F | 33.1 | 32.9 |
| CC(C)C1C(=O)NC1F | CC(C)C1C(O)=NC1F | 17.0 | 17.2 |
| CC(C)C1CC(=O)N1 | CC(C)C1C=C(O)N1 | 31.7 | 31.8 |
| CC(C)C1CC(=O)N1 | CC(C)C1CC(O)=N1 | 15.3 | 15.7 |
| CC1C(=O)NC1C(N)=O | CC1C(O)=NC1=C(N)O | 41.5 | 41.7 |
| CC1C(=O)NC1C(N)=O | CC1C(=O)NC1C(=N)O | 11.7 | 12.1 |
| CC1C(=O)NC1C(N)=O | CC1=C(O)NC1C(N)=O | 28.7 | 28.4 |
| CC1C(=O)NC1CCl | CC1C(O)=NC1CCl | 14.9 | 15.3 |
| CC1C(=O)NC1CCl | CC1=C(O)NC1CCl | 30.3 | 30.2 |
| CC1C(=O)NC1CF | CC1=C(O)NC1CF | 30.3 | 30.2 |
| CC1C(=O)NC1CF | CC1C(O)=NC1CF | 15.4 | 15.8 |
| CC1C(=O)NC1Oc1ccccc1 | CC1C(O)=NC1Oc1ccccc1 | 15.5 | 15.8 |
| CC1C(=O)NC1Oc1ccccc1 | CC1=C(O)NC1Oc1ccccc1 | 30.9 | 30.6 |
| CC1C(=O)NC1c1ccc(Cl)cc1 | CC1=C(O)NC1c1ccc(Cl)cc1 | 30.3 | 29.9 |
| CC1C(=O)NC1c1ccc(Cl)cc1 | CC1C(O)=NC1c1ccc(Cl)cc1 | 15.5 | 15.8 |